Computed bond strengths (isolated molecules, 298.15 K, from a machine-learned potential, ±1.8 kJ/mol):

**CC(O)C=O**

bond,radicals formed,bond dissociation enthalpy (kJ/mol)
C-C,methyl radical ([CH3]) + O=C[CH]O,298
C-H,C[C](O)C=O + hydrogen atom ([H]),318
C-C,C[CH]O + formyl radical ([CH]=O),339
C-O,C[CH]C=O + hydroxyl radical ([OH]),363
C-H,CC(O)[C]=O + hydrogen atom ([H]),382
C-H,[CH2]C(O)C=O + hydrogen atom ([H]),428
O-H,CC([O])C=O + hydrogen atom ([H]),451

**CC(O)CC(C)(C)C**

bond,radicals formed,bond dissociation enthalpy (kJ/mol)
C-C,C[CH]O + [CH2]C(C)(C)C,354
C-C,[CH2]C(C)O + tert-butyl radical (C[C](C)C),356
C-C,methyl radical ([CH3]) + CC(C)(C)C[CH]O,357
C-C,C[C](C)CC(C)O + methyl radical ([CH3]),357
C-H,C[C](O)CC(C)(C)C + hydrogen atom ([H]),389
C-O,C[CH]CC(C)(C)C + hydroxyl radical ([OH]),392
C-H,CC(O)[CH]C(C)(C)C + hydrogen atom ([H]),413
C-H,[CH2]C(C)(C)CC(C)O + hydrogen atom ([H]),425
C-H,[CH2]C(O)CC(C)(C)C + hydrogen atom ([H]),426
O-H,CC([O])CC(C)(C)C + hydrogen atom ([H]),438

**CC(O)CC(F)F**

bond,radicals formed,bond dissociation enthalpy (kJ/mol)
C-C,methyl radical ([CH3]) + O[CH]CC(F)F,363
C-C,C[CH]O + [CH2]C(F)F,374
C-H,C[C](O)CC(F)F + hydrogen atom ([H]),395
C-O,C[CH]CC(F)F + hydroxyl radical ([OH]),403
C-C,[CH2]C(C)O + F[CH]F,406
C-H,CC(O)C[C](F)F + hydrogen atom ([H]),426
C-H,[CH2]C(O)CC(F)F + hydrogen atom ([H]),429
C-H,CC(O)[CH]C(F)F + hydrogen atom ([H]),430
O-H,CC([O])CC(F)F + hydrogen atom ([H]),448
C-F,CC(O)C[CH]F + fluorine atom ([F]),509

**CC(O)CC(N)=O**

bond,radicals formed,bond dissociation enthalpy (kJ/mol)
C-C,C[CH]O + [CH2]C(N)=O,361
C-C,methyl radical ([CH3]) + NC(=O)C[CH]O,362
C-C,[CH2]C(C)O + N[C]=O,381
C-H,C[C](O)CC(N)=O + hydrogen atom ([H]),390
C-H,CC(O)[CH]C(N)=O + hydrogen atom ([H]),404
C-O,C[CH]CC(N)=O + hydroxyl radical ([OH]),412
C-N,CC(O)C[C]=O + amino radical ([NH2]),420
C-H,[CH2]C(O)CC(N)=O + hydrogen atom ([H]),430
O-H,CC([O])CC(N)=O + hydrogen atom ([H]),454
N-H,CC(O)CC([NH])=O + hydrogen atom ([H]),474

**CC(O)CCCO**

bond,radicals formed,bond dissociation enthalpy (kJ/mol)
C-C,[CH2]CC(C)O + [CH2]O,365
C-C,methyl radical ([CH3]) + O[CH]CCCO,367
C-C,C[CH]O + [CH2]CCO,368
C-C,[CH2]C(C)O + [CH2]CO,383
C-H,CC(O)CC[CH]O + hydrogen atom ([H]),393
C-H,C[C](O)CCCO + hydrogen atom ([H]),394
C-O,[CH2]CCC(C)O + hydroxyl radical ([OH]),402
C-O,C[CH]CCCO + hydroxyl radical ([OH]),407
C-H,CC(O)C[CH]CO + hydrogen atom ([H]),414
C-H,CC(O)[CH]CCO + hydrogen atom ([H]),417
C-H,[CH2]C(O)CCCO + hydrogen atom ([H]),428
O-H,CC(O)CCC[O] + hydrogen atom ([H]),440
O-H,CC([O])CCCO + hydrogen atom ([H]),444

**CC(O)CCO**

bond,radicals formed,bond dissociation enthalpy (kJ/mol)
C-C,methyl radical ([CH3]) + O[CH]CCO,359
C-C,C[CH]O + [CH2]CO,369
C-C,[CH2]C(C)O + [CH2]O,372
C-H,C[C](O)CCO + hydrogen atom ([H]),388
C-H,CC(O)C[CH]O + hydrogen atom ([H]),391
C-O,[CH2]CC(C)O + hydroxyl radical ([OH]),398
C-O,C[CH]CCO + hydroxyl radical ([OH]),407
C-H,CC(O)[CH]CO + hydrogen atom ([H]),423
C-H,[CH2]C(O)CCO + hydrogen atom ([H]),430
O-H,CC(O)CC[O] + hydrogen atom ([H]),442
O-H,CC([O])CCO + hydrogen atom ([H]),445

**CC(O)CN**

bond,radicals formed,bond dissociation enthalpy (kJ/mol)
C-C,C[CH]O + [CH2]N,343
C-C,methyl radical ([CH3]) + NC[CH]O,361
C-N,[CH2]C(C)O + amino radical ([NH2]),372
C-H,C[C](O)CN + hydrogen atom ([H]),388
C-H,CC(O)[CH]N + hydrogen atom ([H]),392
C-O,C[CH]CN + hydroxyl radical ([OH]),413
N-H,CC(O)C[NH] + hydrogen atom ([H]),420
C-H,[CH2]C(O)CN + hydrogen atom ([H]),430
O-H,CC([O])CN + hydrogen atom ([H]),450

**CC(O)Cl**

bond,radicals formed,bond dissociation enthalpy (kJ/mol)
C-Cl,C[CH]O + chlorine atom ([Cl]),353
C-C,methyl radical ([CH3]) + O[CH]Cl,372
C-H,C[C](O)Cl + hydrogen atom ([H]),396
C-O,C[CH]Cl + hydroxyl radical ([OH]),403
C-H,[CH2]C(O)Cl + hydrogen atom ([H]),429
O-H,CC([O])Cl + hydrogen atom ([H]),445